Deprotonation enthalpies, calculated (isolated molecules, 298.15 K, from a machine-learned potential, ±0.02 eV):

O=CC=CC(O)CCO:

{"ion_formed": "O=CC=CC([O-])CCO", "atom": "O", "deprotonation_enthalpy_ev": 15.074}

O=CC=CC(O)CO:

{"ion_formed": "O=CC=CC([O-])CO", "atom": "O", "deprotonation_enthalpy_ev": 15.156}
{"ion_formed": "O=CC=CC(O)C[O-]", "atom": "O", "deprotonation_enthalpy_ev": 15.213}

O=CC=CC(O)Cc1ccccc1:

{"ion_formed": "O=CC=CC([O-])Cc1ccccc1", "atom": "O", "deprotonation_enthalpy_ev": 15.462}